Conformers of O=Cn1cnnn1, computed (gas phase, atoms numbered as in the SMILES, hydrogens last, ±0.1 kcal/mol)

{"conformer": "1", "shape": "O1-C2-N3-C4 0°", "energy_above_the_lowest_kcal_per_mol": 0.00}
{"conformer": "2", "shape": "O1-C2-N3-C4 -180°", "energy_above_the_lowest_kcal_per_mol": 4.40}